Isomers of C8H12O, calculated (isolated molecules, 298.15 K, machine-learned potential, ±0.4 kcal/mol):

isomer,enthalpy above the lowest of these (kcal/mol)
C1CC1[C@H]1C[C@@H]1[C@@H]1CO1,56.2
CC(C)CC#C[C@H]1CO1,53.5
CC#C/C(C)=C\CCO,35.1
C=C(CC(C)=O)C1CC1,20.1
C=CC[C@H]1CCCC1=O,0.0